**Geometry, calculated (isolated molecules, Å, at the energy minimum)**

24
C8H10F2O4
H 3.16 -2.56 2.30
C 1.19 -0.54 0.76
C -1.77 -0.09 -3.36
H -2.24 -1.06 -3.24
H -0.19 2.88 3.14
H -1.07 1.59 -2.26
C -0.17 0.01 1.16
F -0.53 -0.29 -3.87
H -0.71 2.72 1.37
O -0.75 0.69 0.06
O -1.07 -1.30 -0.93
H 3.66 -1.14 1.34
C -0.03 0.96 2.31
C -0.33 2.26 2.27
H -2.68 1.05 -1.81
O 1.79 -0.24 -0.23
H 0.36 0.51 3.21
H -0.80 -0.84 1.44
C 2.93 -1.93 1.44
H 2.90 -2.52 0.53
C -1.68 0.71 -2.09
C -1.13 -0.10 -0.96
F -2.47 0.62 -4.29
O 1.63 -1.38 1.70

Structure: C=C[C@@H](OC(=O)CC(F)F)C(=O)OC